**Geometry and vibrations of C(#C[C@@H]1CCCOC1)c1ccccc1, C13H14O (calculated, isolated molecules, Å, at the energy minimum)**

28
C(#C[C@@H]1CCCOC1)c1ccccc1
H -0.8326 -2.9184 4.4225
H -1.5014 -0.2748 2.1413
C 0.4390 0.0411 0.3060
C 0.3610 0.7322 -0.6837
H 1.4925 -0.7569 1.9260
H 0.9391 4.6845 -2.9568
C -0.4865 -0.2798 2.5597
C 0.0948 -3.0714 2.4681
H -0.2277 0.7341 2.8551
H 0.8804 -2.6704 0.4820
H 0.0996 3.7070 -5.0695
H -0.8237 -2.2884 0.6812
C -0.2564 1.7724 -4.2079
C 0.6223 3.6517 -2.9873
C -0.8386 -2.4057 3.4633
H -1.8654 -2.4099 3.0739
O -0.4428 -1.0703 3.7277
H -0.5045 -0.0408 -3.0800
C 0.1500 3.1025 -4.1751
C 0.6907 2.8773 -1.8369
C -0.1911 0.9932 -3.0607
C 0.4870 -0.8007 1.4978
H -0.2464 -4.0883 2.2687
H -0.6241 1.3407 -5.1280
C 0.2856 1.5385 -1.8636
H 1.0912 -3.1367 2.9098
C 0.1495 -2.2612 1.1786
H 1.0585 3.2985 -0.9122

Frequencies (harmonic, cm-1): 4, 44, 45, 121, 138, 214, 247, 271, 343, 397, 408, 429, 459, 473, 504, 537, 544, 583, 631, 702, 751, 769, 824, 858, 871, 890, 934, 936, 984, 987, 989, 1006, 1016, 1041, 1051, 1064, 1097, 1125, 1148, 1173, 1177, 1196, 1204, 1246, 1276, 1306, 1307, 1316, 1328, 1342, 1352, 1366, 1385, 1404, 1421, 1477, 1484, 1495, 1500, 1513, 1530, 1620, 1649, 2293, 2980, 2987, 3029, 3039, 3041, 3089, 3097, 3112, 3119, 3183, 3190, 3199, 3205, 3212
Zero-point energy: 149.1 kcal/mol
Entropy at 298.15 K (vibrations below 60 cm^-1 counted as 60): 458.7 J/(mol K)
Rotational constants (GHz): 2.433, 0.238, 0.225